# Calculated conformers (isolated molecules, atoms numbered as in the SMILES, hydrogens last, from a machine-learned potential, ±0.4 kJ/mol)

## O=C(N[C@@H]1CCCCN1)[C@@H]1CCCc2cc[nH]c21

conformer  shape                                                                                   relative energy (kJ/mol)
1          O1-C2-N3-C4 21°; C2-N3-C4-C5 -179°; O1-C2-C10-C11 34°; N3 on C4 equatorial              0.00
2          O1-C2-N3-C4 0°; C2-N3-C4-C5 -82°; O1-C2-C10-C11 174°; hydrogen bond N17-H···O1 2.14 Å   20.26
3          O1-C2-N3-C4 24°; C2-N3-C4-C5 -173°; O1-C2-C10-C11 35°; hydrogen bond N17-H···N9 2.22 Å  23.78
4          O1-C2-N3-C4 -1°; C2-N3-C4-C5 -172°; O1-C2-C10-C11 -170°                                 24.50

## O=C(N[C@@H]1CCCCN1)[C@H]1CCCc2cc[nH]c21

conformer  shape                                                                                                         relative energy (kJ/mol)
1          O1-C2-N3-C4 3°; C2-N3-C4-C5 -176°; O1-C2-C10-C11 -178°; N3 on C4 axial; hydrogen bond N17-H···O1 2.17 Å       0.00
2          O1-C2-N3-C4 5°; C2-N3-C4-C5 -167°; O1-C2-C10-C11 -170°; N3 on C4 equatorial; hydrogen bond N17-H···O1 2.14 Å  1.75
3          O1-C2-N3-C4 -11°; C2-N3-C4-C5 -82°; O1-C2-C10-C11 82°; N3 on C4 equatorial                                    10.56
4          O1-C2-N3-C4 -9°; C2-N3-C4-C5 -79°; O1-C2-C10-C11 80°; N3 on C4 axial                                          14.41
5          O1-C2-N3-C4 -6°; C2-N3-C4-C5 -75°; O1-C2-C10-C11 82°                                                          31.89